Calculated proton affinity by substituent (isolated molecules, 298.15 K, ±0.4 kcal/mol)

substituent	molecule	product	proton affinity (kcal/mol)
fluoro	C=CCCC(=O)F	C=CCCC(=[OH+])F	183.9
cyanomethyl	C=CCCC(=O)CC#N	C=CCCC(=[OH+])CC#N	191.9
H	C=CCCC=O	C=CCCC=[OH+]	195.0
hydroxy	C=CCCC(=O)O	C=CCCC(O)=[OH+]	199.0
acetoxy	C=CCCC(=O)OC(C)=O	C=CCCC(=[OH+])OC(C)=O	202.5
methoxy	C=CCCC(=O)OC	C=CCCC(=[OH+])OC	205.5
phenoxy	C=CCCC(=O)Oc1ccccc1	C=CCCC(=[OH+])Oc1ccccc1	206.3
dimethylamino	C=CCCC(=O)N(C)C	C=CCCC(=[OH+])N(C)C	224.3